Geometry and vibrations (calculated, gas phase, Å, at the energy minimum)

CC(=O)C/N=C/C=C/O, C6H9NO2

18
C6H9NO2
C -0.3955 2.4527 -1.6032
C 1.0013 1.9605 -1.3531
O 1.9599 2.6991 -1.3249
C 1.1948 0.4623 -1.1704
N 0.0430 -0.1722 -0.5687
C 0.2594 -0.8754 0.4732
C -0.8111 -1.5603 1.1657
C -0.5597 -2.3000 2.2532
O -1.4661 -2.9837 2.9830
H -0.8733 1.8501 -2.3746
H -0.3653 3.4993 -1.8887
H -0.9907 2.3234 -0.7000
H 1.3204 0.0572 -2.1800
H 2.1290 0.3052 -0.6223
H 1.2689 -0.9923 0.8855
H -1.8139 -1.4520 0.7713
H 0.4381 -2.4152 2.6528
H -2.3392 -2.8587 2.6012

Frequencies (harmonic, cm-1): 36, 45, 106, 135, 143, 177, 282, 343, 374, 388, 457, 491, 518, 582, 616, 796, 848, 882, 960, 994, 1010, 1071, 1095, 1138, 1193, 1230, 1241, 1265, 1332, 1342, 1372, 1398, 1429, 1463, 1467, 1478, 1682, 1713, 1776, 3002, 3010, 3052, 3055, 3124, 3167, 3176, 3205, 3818
Zero-point energy: 90.8 kcal/mol
Entropy at 298.15 K (vibrations below 60 cm^-1 counted as 60): 416.6 J/(mol K)
Rotational constants (GHz): 5.456, 0.525, 0.504

CC(=O)C/N=C\C=C/O, C6H9NO2

18
C6H9NO2
C -0.4675 -2.8789 -0.2858
C 0.0161 -1.5308 0.1395
O 1.1253 -1.3545 0.6059
C -0.9016 -0.3407 -0.0963
N -0.4165 0.2833 -1.3156
C 0.0982 1.4523 -1.2535
C 0.2846 2.3781 -0.1291
C 0.8393 2.2036 1.0855
O 1.3510 1.1177 1.6662
H -1.3638 -3.1374 0.2792
H 0.3026 -3.6275 -0.1333
H -0.7520 -2.8307 -1.3375
H -1.9185 -0.6859 -0.2790
H -0.8912 0.3118 0.7809
H 0.3997 1.8596 -2.2171
H 0.0467 3.4080 -0.3620
H 0.9324 3.0648 1.7338
H 1.3152 0.3073 1.1182

Frequencies (harmonic, cm-1): 34, 94, 146, 171, 197, 213, 257, 364, 414, 490, 532, 586, 649, 742, 815, 825, 828, 912, 946, 969, 995, 1003, 1058, 1095, 1132, 1217, 1258, 1306, 1347, 1399, 1409, 1425, 1459, 1470, 1482, 1515, 1669, 1689, 1766, 3034, 3044, 3100, 3101, 3115, 3170, 3170, 3193, 3452
Zero-point energy: 91.9 kcal/mol
Entropy at 298.15 K (vibrations below 60 cm^-1 counted as 60): 395.4 J/(mol K)
Rotational constants (GHz): 2.786, 1.185, 0.908

CSCC(=O)/C=C/CBr, C6H9BrOS

18
C6H9BrOS
C -1.9723 1.4757 -1.9091
S -0.2670 1.0879 -2.3420
C 0.5588 1.6984 -0.8523
C 0.1231 0.8539 0.3187
O -0.6856 1.2718 1.1237
C 0.6896 -0.5169 0.3955
C 0.4377 -1.3022 1.4462
C 0.9890 -2.6686 1.5888
Br 2.2493 -2.7176 3.0846
H -2.1005 2.5488 -1.7904
H -2.2744 0.9661 -0.9975
H -2.5851 1.1281 -2.7372
H 0.3065 2.7410 -0.6728
H 1.6268 1.5964 -1.0408
H 1.3276 -0.8505 -0.4134
H -0.1959 -0.9249 2.2403
H 0.2275 -3.3986 1.8431
H 1.5448 -2.9887 0.7146

Frequencies (harmonic, cm-1): 28, 34, 68, 88, 114, 159, 178, 203, 281, 293, 386, 419, 561, 630, 683, 729, 781, 828, 877, 895, 943, 983, 998, 1013, 1077, 1112, 1175, 1226, 1236, 1244, 1318, 1353, 1366, 1456, 1474, 1488, 1489, 1685, 1746, 3050, 3068, 3104, 3138, 3143, 3152, 3168, 3175, 3183
Zero-point energy: 86.9 kcal/mol
Entropy at 298.15 K (vibrations below 60 cm^-1 counted as 60): 454.5 J/(mol K)
Rotational constants (GHz): 2.943, 0.266, 0.261

CO[C@H]1O[C@H]1c1ccc(C#N)cc1, C10H9NO2

22
C10H9NO2
C -1.9396 0.7159 2.8688
O -0.9002 0.8388 1.9057
C 0.2469 0.2291 2.3171
O 0.3314 -1.1780 2.1519
C 1.1396 -0.3371 1.3074
C 0.8101 -0.3001 -0.1389
C -0.3881 -0.8181 -0.6260
C -0.6746 -0.7570 -1.9806
C 0.2397 -0.1719 -2.8591
C -0.0592 -0.1033 -4.2603
N -0.3020 -0.0463 -5.3914
C 1.4444 0.3426 -2.3789
C 1.7248 0.2702 -1.0226
H -2.7908 1.2652 2.4815
H -2.2091 -0.3309 3.0115
H -1.6322 1.1459 3.8248
H 0.6358 0.5843 3.2681
H 2.1992 -0.3725 1.5366
H -1.0851 -1.2694 0.0631
H -1.6014 -1.1572 -2.3645
H 2.1492 0.7875 -3.0657
H 2.6613 0.6621 -0.6486

Frequencies (harmonic, cm-1): 39, 58, 89, 116, 136, 176, 202, 243, 288, 358, 408, 434, 491, 547, 550, 581, 610, 652, 717, 751, 816, 842, 853, 866, 915, 975, 994, 1016, 1040, 1102, 1128, 1129, 1174, 1187, 1196, 1219, 1236, 1252, 1299, 1322, 1339, 1389, 1432, 1466, 1500, 1504, 1518, 1551, 1615, 1663, 2280, 3022, 3095, 3111, 3136, 3162, 3182, 3205, 3212, 3226
Zero-point energy: 106.7 kcal/mol
Entropy at 298.15 K (vibrations below 60 cm^-1 counted as 60): 449.5 J/(mol K)
Rotational constants (GHz): 2.064, 0.400, 0.366

CO[C@H]1O[C@@H]1c1ccc(C#N)cc1, C10H9NO2

22
C10H9NO2
C 1.4747 3.8694 1.1691
O 0.3635 3.1588 0.6353
C 0.5982 1.8168 0.5861
O 0.4416 1.0884 1.7932
C -0.5308 0.9075 0.7452
C -0.5720 -0.4223 0.0912
C 0.4842 -1.3206 0.2329
C 0.4490 -2.5482 -0.4111
C -0.6505 -2.8844 -1.2029
C -0.6900 -4.1524 -1.8725
N -0.7240 -5.1748 -2.4158
C -1.7161 -1.9933 -1.3407
C -1.6733 -0.7699 -0.6900
H 1.6604 3.5696 2.2003
H 2.3699 3.6910 0.5693
H 1.2189 4.9225 1.1330
H 1.4674 1.5192 0.0030
H -1.4875 1.3746 0.9503
H 1.3209 -1.0563 0.8636
H 1.2626 -3.2501 -0.3020
H -2.5667 -2.2654 -1.9480
H -2.5005 -0.0800 -0.7895

Frequencies (harmonic, cm-1): 43, 53, 91, 108, 152, 157, 188, 251, 274, 343, 409, 442, 478, 511, 553, 556, 603, 652, 740, 744, 822, 851, 861, 872, 944, 978, 996, 1011, 1039, 1119, 1125, 1136, 1162, 1186, 1196, 1219, 1237, 1258, 1281, 1316, 1335, 1368, 1433, 1465, 1502, 1508, 1518, 1552, 1614, 1663, 2281, 3024, 3099, 3103, 3149, 3164, 3186, 3200, 3212, 3214
Zero-point energy: 106.6 kcal/mol
Entropy at 298.15 K (vibrations below 60 cm^-1 counted as 60): 451.2 J/(mol K)
Rotational constants (GHz): 3.210, 0.318, 0.305

C#CCC(=N)c1cccs1, C8H7NS

17
C8H7NS
C -2.8372 -2.5705 1.4818
C -2.3060 -1.5955 1.0142
C -1.6197 -0.4423 0.4502
C -0.1217 -0.6567 0.2828
N 0.5084 -1.7190 0.5933
C 0.6314 0.4700 -0.2860
C 1.9782 0.5087 -0.5479
C 2.3953 1.7439 -1.0979
C 1.3605 2.6272 -1.2464
S -0.1190 1.9595 -0.7203
H -3.3244 -3.4195 1.8930
H -2.0502 -0.1962 -0.5231
H -1.7797 0.4308 1.0872
H -0.1394 -2.4102 0.9709
H 2.6203 -0.3332 -0.3430
H 3.4130 1.9728 -1.3722
H 1.3904 3.6301 -1.6365

Frequencies (harmonic, cm-1): 41, 57, 111, 175, 188, 321, 334, 424, 431, 441, 540, 588, 632, 649, 670, 715, 758, 768, 852, 876, 888, 934, 935, 992, 1011, 1057, 1098, 1188, 1240, 1247, 1306, 1363, 1420, 1462, 1470, 1567, 1671, 2182, 3038, 3077, 3221, 3237, 3256, 3447, 3462
Zero-point energy: 79.1 kcal/mol
Entropy at 298.15 K (vibrations below 60 cm^-1 counted as 60): 405.8 J/(mol K)
Rotational constants (GHz): 3.292, 0.658, 0.550